Bonds broken and formed (computed, gas phase, 298.15 K, bond dissociation enthalpies in kJ/mol, ±2 kJ/mol)

CC(=O)Nc1cnc(Cc2ccccc2)nc1 + F → FCc1ccccc1 + CC(=O)Nc1cncnc1
Broken: C-C in CC(=O)Nc1cnc(Cc2ccccc2)nc1 380, F-H in F 570
Formed: C-F in FCc1ccccc1 414, C-H in CC(=O)Nc1cncnc1 460
ΔH = 950 - 874 = 76 kJ/mol

CC(=O)Nc1ncc(C(N)=O)cn1 + N → CN + NC(=O)c1cnc(NC=O)nc1
Broken: C-C in CC(=O)Nc1ncc(C(N)=O)cn1 372, N-H in N 449
Formed: C-N in CN 352, C-H in NC(=O)c1cnc(NC=O)nc1 403
ΔH = 821 - 755 = 66 kJ/mol

CC(=O)Nc1ncc(CO)cn1 + CCl → CNC(C)=O + OCc1cnc(Cl)nc1
Broken: N-C in CC(=O)Nc1ncc(CO)cn1 472, C-Cl in CCl 350
Formed: N-C in CNC(C)=O 394, C-Cl in OCc1cnc(Cl)nc1 391
ΔH = 822 - 785 = 37 kJ/mol